# Vibrations, calculated (isolated molecules, harmonic)

## O=C(CBr)c1ccc(Cl)cc1, C8H6BrClO

Harmonic vibrations (cm^-1): 34, 62, 88, 129, 175, 260, 308, 316, 414, 442, 475, 523, 564, 636, 651, 704, 767, 778, 842, 861, 914, 974, 1001, 1031, 1046, 1120, 1124, 1143, 1198, 1235, 1310, 1319, 1332, 1431, 1474, 1530, 1616, 1640, 1739, 3111, 3194, 3201, 3206, 3218, 3219
Zero-point energy: 313.1 kJ/mol
Entropy at 298.15 K (vibrations below 60 cm^-1 counted as 60): 431.4 J/(mol K)
Rotational constants (GHz): 1.564, 0.291, 0.255

## FC[P@H]c1ccco1, C5H6FOP

Harmonic vibrations (cm^-1): 20, 83, 131, 237, 256, 379, 462, 608, 648, 652, 761, 763, 835, 863, 890, 900, 922, 976, 1030, 1056, 1100, 1147, 1199, 1249, 1270, 1345, 1408, 1474, 1497, 1595, 2436, 3053, 3115, 3259, 3271, 3290
Zero-point energy: 264.3 kJ/mol
Entropy at 298.15 K (vibrations below 60 cm^-1 counted as 60): 371.9 J/(mol K)
Rotational constants (GHz): 3.404, 1.150, 0.973

## C[S@](=O)[C@H]1C[C@H]1C=O, C5H8O2S

Harmonic vibrations (cm^-1): 55, 83, 166, 204, 228, 240, 309, 322, 410, 501, 527, 632, 699, 842, 854, 882, 949, 971, 994, 1045, 1062, 1086, 1112, 1124, 1188, 1207, 1316, 1334, 1351, 1440, 1455, 1471, 1479, 1762, 3005, 3044, 3138, 3151, 3160, 3170, 3190, 3244
Zero-point energy: 325.4 kJ/mol
Entropy at 298.15 K (vibrations below 60 cm^-1 counted as 60): 388.4 J/(mol K)
Rotational constants (GHz): 3.523, 1.125, 0.985

## C[S@](=O)[C@@H]1C[C@@H]1C=O, C5H8O2S

Harmonic vibrations (cm^-1): 48, 74, 175, 202, 231, 265, 294, 332, 405, 491, 545, 631, 701, 842, 848, 879, 947, 967, 1007, 1038, 1062, 1092, 1117, 1124, 1188, 1204, 1319, 1340, 1352, 1438, 1453, 1472, 1482, 1754, 3019, 3044, 3140, 3149, 3161, 3164, 3185, 3245
Zero-point energy: 325.5 kJ/mol
Entropy at 298.15 K (vibrations below 60 cm^-1 counted as 60): 388.0 J/(mol K)
Rotational constants (GHz): 2.487, 1.408, 1.182